Calculated geometry (isolated molecules, Å, at the energy minimum)

48
C19H26N2O
H 2.555 2.692 -0.658
C 1.555 -2.991 3.305
H -0.197 -3.631 2.238
H -2.274 -1.823 -4.753
H -3.074 2.378 -4.537
H 0.339 3.373 1.323
H -2.539 0.366 -5.880
H 1.854 -3.970 3.675
H 1.911 -0.397 3.372
C -2.501 -0.938 -4.174
N -0.243 -1.733 0.230
C 0.107 0.724 0.464
H 2.753 3.621 0.818
H 2.404 -1.642 0.645
C 1.799 -0.994 1.285
H 2.103 1.675 2.178
H 0.205 1.882 -1.337
C 2.510 -0.949 2.634
N -3.141 0.006 -0.643
C -2.649 0.290 -4.808
C -2.160 -0.222 0.135
H 1.932 0.219 -0.485
H -0.091 -1.176 2.278
C 1.593 0.357 0.548
H 3.461 1.267 1.142
C -2.950 1.419 -4.052
H 0.954 -2.499 4.081
H -2.527 -1.993 -2.298
C 2.179 2.813 0.362
C -3.104 1.324 -2.675
C -2.932 0.096 -2.038
C -2.640 -1.039 -2.795
H 3.486 -0.476 2.565
C -0.104 2.030 -0.297
C 0.740 -3.108 2.026
H -1.023 -2.379 0.270
H -0.264 0.870 1.487
H 1.291 -3.682 1.279
C 2.398 1.518 1.136
H 0.548 4.085 -0.268
H -3.354 2.193 -2.083
H -2.396 -0.308 1.198
C 0.700 3.172 0.310
H -0.566 -0.320 -1.281
C 0.471 -1.713 1.495
H -1.168 2.279 -0.320
C -0.703 -0.400 -0.202
O 2.753 -2.264 3.106

Structure: C(=N/c1ccccc1)/[C@@H]1N[C@H]2CCOC[C@@H]2[C@@H]2CCCC[C@H]21

30
C12H16N2
H 0.737 -0.357 -2.858
N 0.870 -0.326 -0.764
C -2.325 -0.391 1.908
N -0.529 0.797 0.715
C -1.758 0.780 1.395
C -3.540 -0.345 2.587
H 2.250 -2.250 -3.173
H -1.089 -0.861 -0.421
C 2.231 -1.757 -2.201
C 3.290 -0.021 -0.745
C -4.199 0.864 2.770
H -4.126 2.982 2.424
H -5.138 0.898 3.302
H 4.071 0.737 -0.672
C -0.321 -0.135 -0.139
H -3.964 -1.258 2.982
C 3.378 -0.760 -2.075
H -1.799 -1.330 1.801
H 1.813 1.080 0.411
H 3.318 -0.038 -2.895
H 1.821 1.456 -1.309
C 1.935 0.646 -0.577
H -1.958 2.899 1.225
H 2.328 -2.528 -1.434
H 4.337 -1.270 -2.168
H 0.073 -1.765 -2.023
H 3.440 -0.726 0.076
C 0.896 -1.052 -2.022
C -2.414 1.996 1.604
C -3.627 2.035 2.278

Structure: C(=N\c1ccccc1)/N1CCCCC1

23
C11H9NO2
H 3.226 -1.305 -1.323
C 4.244 -0.175 1.472
C 3.238 -0.899 -0.329
H 2.454 0.397 2.588
C -3.750 0.495 0.120
H -4.108 2.557 -0.365
C -1.648 -0.419 -0.626
C 2.272 -0.484 0.530
H -4.694 0.365 0.629
C -2.874 -0.579 0.015
C 0.377 -1.514 -0.327
O 0.917 -0.461 0.352
O 4.458 -0.718 0.248
H -3.127 -1.546 0.426
H 1.045 -2.362 -0.444
C -2.207 1.877 -1.099
C -3.422 1.725 -0.438
H -1.947 2.827 -1.543
C 2.921 -0.007 1.708
H -0.373 0.930 -1.701
H 5.122 0.031 2.053
C -1.319 0.813 -1.190
N -0.805 -1.547 -0.757

Structure: C(=N/c1ccccc1)/Oc1ccoc1

28
C14H11N3
N 1.164 1.161 2.165
C -2.303 -2.140 0.012
H -1.671 -0.492 -2.636
C 1.825 2.927 -1.011
C -2.160 -2.381 1.379
H -0.255 0.594 -0.365
C -2.844 -2.159 -2.044
C -0.765 -0.223 0.122
H 1.585 3.873 -1.477
C -1.327 -1.539 2.092
C 1.340 2.648 0.261
H -2.690 -3.192 1.855
C 2.623 2.004 -1.681
N -3.069 -2.804 -0.931
H -0.003 0.171 3.448
C 0.225 0.329 2.394
H 2.688 -0.431 0.689
C -1.611 -1.069 -0.580
H -3.280 -2.405 -2.997
H 3.007 2.229 -2.665
H 3.574 0.082 -1.565
H -1.202 -1.693 3.156
C 2.451 0.507 0.205
C 2.941 0.799 -1.061
N -1.982 -1.107 -1.907
H 0.728 3.363 0.792
C -0.619 -0.475 1.486
C 1.631 1.424 0.864

Structure: C(=N/c1ccccc1)/c1ccc2nc[nH]c2c1

28
C14H12N2
C 3.081 0.345 -2.587
H 3.903 1.044 -2.718
C -3.689 -0.134 -0.093
C 0.717 0.472 -0.036
H -3.027 -2.060 -0.774
H 1.646 2.079 -2.729
C 0.662 -0.382 2.376
C 1.646 0.999 -2.594
H 0.946 0.547 -3.292
C 1.307 -0.194 1.059
H -0.274 0.896 0.024
C -2.861 -1.252 -0.075
C 1.515 0.530 -1.155
C 2.611 -0.701 0.947
C -1.818 -1.342 0.838
H -1.169 -2.206 0.855
C -1.593 -0.303 1.742
H 3.203 -0.492 -3.271
N -0.569 -0.395 2.706
H -4.499 -0.068 -0.805
N 3.385 -0.655 -0.152
H -2.279 1.586 2.477
H 3.051 -1.184 1.812
C -3.476 0.890 0.825
C 2.784 -0.039 -1.153
C -2.443 0.803 1.751
H 1.365 -0.540 3.192
H -4.123 1.756 0.829

Structure: C(=N/c1ccccc1)/c1cnc2c(c1)CC2